Calculated proton affinities of COS(=O)(=O)OC[SiH3] (gas phase, 298.15 K, ±0.5 kcal/mol)

| ion formed | atom | proton affinity (kcal/mol) |
| --- | --- | --- |
| COS(=O)(=[OH+])OC[SiH3] | O | 186.4 |
| COS(=O)(=O)[OH+]C[SiH3] | O | 172.7 |
| C[OH+]S(=O)(=O)OC[SiH3] | O | 171.9 |